Computed conformers of C[S@@](=O)[C@H]1CC[C@@H](C)CC1 (isolated molecules, atoms numbered as in the SMILES, hydrogens last, machine-learned potential, ±0.1 kcal/mol):

conformer: shape, ΔE (kcal/mol)
1: C1-S2-C4-C5 76°; S2 on C4 axial; C8 on C7 equatorial, 0.00
2: C1-S2-C4-C5 162°; S2 on C4 axial; C8 on C7 equatorial, 1.34
3: C1-S2-C4-C5 -59°; S2 on C4 axial; C8 on C7 equatorial, 3.79
4: C1-S2-C4-C5 66°, 4.19
5: C1-S2-C4-C5 66°, 4.25